Computed tautomeric equilibria (gas phase, 298.15 K, from a machine-learned potential, ±2 kJ/mol)

tautomer A	tautomer B	ΔH (A to B) (kJ/mol)	ΔG (A to B) (kJ/mol)
COC(=O)C1C=CC(=S)C=C1Cl	COC(=O)c1ccc(S)cc1Cl	-88.6	-89.6
COC(O)=C1C=CC(=S)C=C1Cl	COC(=O)c1ccc(S)cc1Cl	-117.8	-120.9
COC(=O)C1=C(Cl)CC(=S)C=C1	COC(=O)c1ccc(S)cc1Cl	-97.8	-98.1
C=C(O)Nc1cc(C(=O)OC)ccc1[N+](=O)[O-]	COC(=O)c1ccc([N+](=O)[O-])c(NC(C)=O)c1	-99.5	-102.3
C=C(O)N=C1C=C(C(=O)OC)C=CC1[N+](=O)[O-]	COC(=O)c1ccc([N+](=O)[O-])c(NC(C)=O)c1	-216.2	-218.7
C=C(O)Nc1ccc(Br)cc1OC	COc1cc(Br)ccc1NC(C)=O	-104.5	-107.3
COc1cc(Br)ccc1N=C(C)O	COc1cc(Br)ccc1NC(C)=O	-48.9	-51.8
COC1C=C(CN)C=CC1=S	COc1cc(CN)ccc1S	-133.7	-134.3
COC1=CC(=N)C=CC1=CO	COc1cc(N)ccc1C=O	-83.6	-86.5
COC1=CC(=N)C=CC1C=O	COc1cc(N)ccc1C=O	-110.2	-108.2
C=C(O)Oc1ccc(OC(C)=O)c(OC)c1	COc1cc(OC(C)=O)ccc1OC(C)=O	-101.5	-103.4
C=C(O)Oc1ccc(OC(C)=O)cc1OC	COc1cc(OC(C)=O)ccc1OC(C)=O	-105.0	-107.0
C=C(O)Oc1ccc(OC(=C)O)c(OC)c1	COc1cc(OC(C)=O)ccc1OC(C)=O	-211.3	-215.6
C=C(O)OC1=C(OC)CC(=S)C=C1	COc1cc(S)ccc1OC(C)=O	-201.9	-206.2
C=C(O)Oc1ccc(S)cc1OC	COc1cc(S)ccc1OC(C)=O	-104.8	-107.3
COC1=C(OC(C)=O)C=CC(=S)C1	COc1cc(S)ccc1OC(C)=O	-102.6	-103.9
C=C(O)Nc1cc(C(C)C)ccc1OC	COc1ccc(C(C)C)cc1NC(C)=O	-105.1	-107.5
COc1ccc(C(C)C)cc1N=C(C)O	COc1ccc(C(C)C)cc1NC(C)=O	-51.8	-54.4
COC1=C(OC(C)=O)CC(=S)C=C1	COc1ccc(S)cc1OC(C)=O	-107.3	-108.2
C=C(O)Oc1cc(S)ccc1OC	COc1ccc(S)cc1OC(C)=O	-106.3	-107.8
C=C(O)OC1=C(OC)C=CC(=S)C1	COc1ccc(S)cc1OC(C)=O	-211.1	-215.2
CS(=O)(=O)C1C=C([N+](=O)[O-])C=CC1=S	CS(=O)(=O)c1cc([N+](=O)[O-])ccc1S	-111.0	-108.8
CS(=O)(=O)c1ccc(C(=N)O)cc1C(=O)O	CS(=O)(=O)c1ccc(C(N)=O)cc1C(=O)O	-48.2	-49.4
CSc1cc(Br)ccc1C(=N)O	CSc1cc(Br)ccc1C(N)=O	-50.8	-51.8